Dissociation curves, computed (gas phase, molecules kept rigid in the shapes that they have in contact, zero with the same shapes far apart, ±0.004 eV)

**C=NCCN and 2-pyridone (O=c1cccc[nH]1), N···H**

| distance (Å) | interaction energy (eV) |
| --- | --- |
| 1.50 | -0.236 |
| 1.70 | -0.478 |
| 1.90 | -0.533 |
| 2.10 | -0.502 |
| 2.30 | -0.438 |
| 2.60 | -0.333 |
| 2.90 | -0.244 |
| 3.40 | -0.141 |
| 3.90 | -0.082 |
| 4.90 | -0.031 |
| 5.90 | -0.012 |
| 7.90 | -0.003 |

**C[SiH2]C(C)C and acetaldehyde (CC=O), Si···C**

| distance (Å) | interaction energy (eV) |
| --- | --- |
| 3.32 | -0.054 |
| 3.52 | -0.109 |
| 3.72 | -0.121 |
| 3.92 | -0.114 |
| 4.12 | -0.100 |
| 4.42 | -0.077 |
| 4.72 | -0.058 |
| 5.22 | -0.036 |
| 5.72 | -0.022 |
| 6.72 | -0.010 |
| 7.72 | -0.005 |
| 9.72 | -0.002 |